# Vibrations, computed (isolated molecules, harmonic)

## COCC#C[C@@]1(Cl)N[C@H]2CCC[C@@H]2C[C@H](C)[C@@H]1S, C14H22ClNOS

Harmonic vibrations (cm^-1): 9, 31, 50, 59, 65, 95, 108, 129, 143, 165, 195, 212, 224, 237, 241, 262, 280, 290, 297, 321, 339, 362, 374, 392, 404, 433, 480, 505, 552, 577, 593, 632, 643, 708, 754, 782, 814, 839, 856, 897, 917, 927, 940, 952, 971, 983, 1008, 1029, 1030, 1053, 1076, 1094, 1121, 1142, 1155, 1160, 1172, 1187, 1192, 1198, 1217, 1224, 1242, 1271, 1273, 1276, 1284, 1313, 1316, 1330, 1332, 1340, 1349, 1352, 1376, 1391, 1394, 1404, 1416, 1419, 1478, 1491, 1492, 1498, 1500, 1501, 1504, 1506, 1510, 1519, 1523, 2306, 2723, 3001, 3001, 3003, 3020, 3025, 3034, 3038, 3038, 3043, 3063, 3069, 3071, 3093, 3094, 3101, 3107, 3112, 3116, 3119, 3150, 3586
Zero-point energy: 213.9 kcal/mol
Entropy at 298.15 K (vibrations below 60 cm^-1 counted as 60): 605.4 J/(mol K)
Rotational constants (GHz): 0.521, 0.202, 0.193

## COCC#Cc1nnc(S(=O)(=O)c2nonc2N(C)CBr)o1, C10H10BrN5O5S

Harmonic vibrations (cm^-1): 4, 10, 20, 34, 45, 50, 54, 70, 97, 128, 147, 161, 170, 187, 209, 222, 240, 248, 280, 296, 314, 319, 345, 381, 390, 424, 434, 460, 483, 529, 554, 589, 595, 612, 630, 649, 662, 704, 738, 747, 903, 914, 935, 957, 963, 983, 990, 1012, 1030, 1053, 1071, 1123, 1156, 1161, 1164, 1187, 1209, 1226, 1238, 1255, 1304, 1318, 1328, 1357, 1392, 1415, 1446, 1458, 1478, 1487, 1488, 1492, 1502, 1511, 1516, 1516, 1524, 1562, 1595, 2314, 3008, 3010, 3045, 3076, 3114, 3129, 3149, 3159, 3164, 3246
Zero-point energy: 137.0 kcal/mol
Entropy at 298.15 K (vibrations below 60 cm^-1 counted as 60): 657.9 J/(mol K)
Rotational constants (GHz): 0.382, 0.095, 0.091